Conformers, calculated (gas phase, atoms numbered as in the SMILES, hydrogens last, ±0.004 eV)

**C#C[C@@H](C=C)C[C@H](C=C)c1ccc(F)cc1**

conformer  shape                                                                                         energy above the lowest (eV)
1          C2-C3-C4-C5 -126°; C2-C3-C6-C7 59°; C3-C6-C7-C8 -178°; C6-C7-C8-C9 -3°; C6-C7-C10-C11 -105°   0.000
2          C2-C3-C4-C5 3°; C2-C3-C6-C7 60°; C3-C6-C7-C8 -178°; C6-C7-C8-C9 113°; C6-C7-C10-C11 63°       0.004
3          C2-C3-C4-C5 126°; C2-C3-C6-C7 58°; C3-C6-C7-C8 -177°; C6-C7-C8-C9 -3°; C6-C7-C10-C11 73°      0.031
4          C2-C3-C4-C5 -122°; C2-C3-C6-C7 172°; C3-C6-C7-C8 -65°; C6-C7-C8-C9 117°; C6-C7-C10-C11 -127°  0.047
5          C2-C3-C4-C5 1°; C2-C3-C6-C7 -74°; C3-C6-C7-C8 -172°; C6-C7-C8-C9 -4°; C6-C7-C10-C11 -112°     0.075

**C#C[C@@H](C=C)C[C@@H](C=C)c1ccc([N+](=O)[O-])cc1**

conformer  shape                                                                                       energy above the lowest (eV)
1          C2-C3-C4-C5 -125°; C2-C3-C6-C7 59°; C3-C6-C7-C8 63°; C6-C7-C8-C9 -114°; C6-C7-C10-C11 -61°  0.000
2          C2-C3-C4-C5 4°; C2-C3-C6-C7 63°; C3-C6-C7-C8 70°; C6-C7-C8-C9 13°; C6-C7-C10-C11 95°        0.011
3          C2-C3-C4-C5 -4°; C2-C3-C6-C7 -51°; C3-C6-C7-C8 171°; C6-C7-C8-C9 133°; C6-C7-C10-C11 118°   0.021
4          C2-C3-C4-C5 125°; C2-C3-C6-C7 59°; C3-C6-C7-C8 64°; C6-C7-C8-C9 -112°; C6-C7-C10-C11 122°   0.030
5          C2-C3-C4-C5 125°; C2-C3-C6-C7 61°; C3-C6-C7-C8 70°; C6-C7-C8-C9 12°; C6-C7-C10-C11 94°      0.052

**C#C[C@@H](C=C)C[C@H](C=C)c1ccc([N+](=O)[O-])cc1**

conformer  shape                                                                                         energy above the lowest (eV)
1          C2-C3-C4-C5 3°; C2-C3-C6-C7 59°; C3-C6-C7-C8 -178°; C6-C7-C8-C9 -2°; C6-C7-C10-C11 73°        0.000
2          C2-C3-C4-C5 -125°; C2-C3-C6-C7 57°; C3-C6-C7-C8 -177°; C6-C7-C8-C9 -3°; C6-C7-C10-C11 -105°   0.014
3          C2-C3-C4-C5 125°; C2-C3-C6-C7 57°; C3-C6-C7-C8 -178°; C6-C7-C8-C9 -3°; C6-C7-C10-C11 -106°    0.046
4          C2-C3-C4-C5 -122°; C2-C3-C6-C7 172°; C3-C6-C7-C8 -66°; C6-C7-C8-C9 118°; C6-C7-C10-C11 -127°  0.058
5          C2-C3-C4-C5 1°; C2-C3-C6-C7 -74°; C3-C6-C7-C8 -172°; C6-C7-C8-C9 -4°; C6-C7-C10-C11 67°       0.072

**C#C[C@@H](C=C)C[C@@H](C=C)c1ccccc1**

conformer  shape                                                                                       energy above the lowest (eV)
1          C2-C3-C4-C5 -119°; C2-C3-C6-C7 175°; C3-C6-C7-C8 177°; C6-C7-C8-C9 3°; C6-C7-C10-C11 117°   0.000
2          C2-C3-C4-C5 4°; C2-C3-C6-C7 61°; C3-C6-C7-C8 63°; C6-C7-C8-C9 -112°; C6-C7-C10-C11 120°     0.001
3          C2-C3-C4-C5 -124°; C2-C3-C6-C7 59°; C3-C6-C7-C8 63°; C6-C7-C8-C9 -113°; C6-C7-C10-C11 120°  0.018
4          C2-C3-C4-C5 10°; C2-C3-C6-C7 175°; C3-C6-C7-C8 -179°; C6-C7-C8-C9 2°; C6-C7-C10-C11 115°    0.031
5          C2-C3-C4-C5 -4°; C2-C3-C6-C7 -53°; C3-C6-C7-C8 170°; C6-C7-C8-C9 132°; C6-C7-C10-C11 120°   0.055

**C#C[C@@H](C=C)C[C@H](C=C)c1ccccc1**

conformer  shape                                                                                          energy above the lowest (eV)
1          C2-C3-C4-C5 4°; C2-C3-C6-C7 61°; C3-C6-C7-C8 -178°; C6-C7-C8-C9 114°; C6-C7-C10-C11 -116°      0.000
2          C2-C3-C4-C5 -127°; C2-C3-C6-C7 59°; C3-C6-C7-C8 -174°; C6-C7-C8-C9 -130°; C6-C7-C10-C11 -121°  0.011
3          C2-C3-C4-C5 126°; C2-C3-C6-C7 58°; C3-C6-C7-C8 -179°; C6-C7-C8-C9 113°; C6-C7-C10-C11 62°      0.046
4          C2-C3-C4-C5 -125°; C2-C3-C6-C7 169°; C3-C6-C7-C8 -71°; C6-C7-C8-C9 -10°; C6-C7-C10-C11 -101°   0.062
5          C2-C3-C4-C5 2°; C2-C3-C6-C7 -73°; C3-C6-C7-C8 -171°; C6-C7-C8-C9 -5°; C6-C7-C10-C11 66°        0.087

**C#C[C@@H](C=C)C[C@@H](F)C=C**

conformer  shape                                                                     energy above the lowest (eV)
1          C2-C3-C4-C5 3°; C2-C3-C6-C7 64°; C3-C6-C7-F8 63°; C6-C7-C9-C10 -117°      0.000
2          C2-C3-C4-C5 4°; C2-C3-C6-C7 64°; C3-C6-C7-F8 61°; C6-C7-C9-C10 118°       0.007
3          C2-C3-C4-C5 -123°; C2-C3-C6-C7 62°; C3-C6-C7-F8 61°; C6-C7-C9-C10 118°    0.026
4          C2-C3-C4-C5 4°; C2-C3-C6-C7 64°; C3-C6-C7-F8 60°; C6-C7-C9-C10 13°        0.043
5          C2-C3-C4-C5 -119°; C2-C3-C6-C7 174°; C3-C6-C7-F8 175°; C6-C7-C9-C10 118°  0.054